Vibrations (computed, gas phase, harmonic)

C[S@@](=O)[C@H]1C=CCC[C@@H]1C(=O)O, C8H12O3S

Frequencies (harmonic, cm-1): 46, 72, 83, 144, 194, 207, 230, 262, 277, 309, 345, 369, 404, 418, 506, 544, 639, 656, 707, 731, 750, 798, 862, 880, 904, 927, 955, 974, 982, 991, 1017, 1061, 1067, 1090, 1130, 1177, 1192, 1221, 1244, 1272, 1313, 1334, 1338, 1368, 1375, 1395, 1426, 1448, 1457, 1474, 1488, 1496, 1695, 1819, 3012, 3024, 3044, 3049, 3070, 3091, 3121, 3157, 3161, 3167, 3186, 3350
Zero-point energy: 122.2 kcal/mol
Entropy at 298.15 K (vibrations below 60 cm^-1 counted as 60): 449.1 J/(mol K)
Rotational constants (GHz): 0.985, 0.825, 0.512

C=CO[C@@H](/C=C/C(C)C)Cc1ccccc1, C15H20O

Frequencies (harmonic, cm-1): 19, 31, 42, 52, 79, 104, 119, 135, 177, 210, 242, 262, 264, 291, 333, 356, 358, 390, 411, 448, 510, 521, 566, 597, 629, 633, 709, 711, 762, 824, 829, 831, 841, 859, 902, 928, 932, 969, 978, 984, 986, 991, 998, 1004, 1019, 1025, 1050, 1052, 1096, 1112, 1147, 1150, 1172, 1199, 1204, 1217, 1229, 1240, 1285, 1313, 1323, 1333, 1342, 1352, 1361, 1373, 1377, 1390, 1405, 1422, 1448, 1487, 1494, 1495, 1498, 1509, 1518, 1534, 1633, 1655, 1678, 1722, 3005, 3024, 3028, 3032, 3049, 3101, 3104, 3107, 3110, 3111, 3115, 3158, 3165, 3170, 3181, 3185, 3193, 3202, 3206, 3279
Zero-point energy: 196.1 kcal/mol
Entropy at 298.15 K (vibrations below 60 cm^-1 counted as 60): 544.5 J/(mol K)
Rotational constants (GHz): 0.606, 0.400, 0.283